A relaxed molecule, computed positions (Å). Atoms in no particular order

{"atoms": ["H", "C", "O", "C", "H", "C", "H", "H", "H", "H", "C", "N", "H"],
 "positions": [[-0.1, -1.4, 0.55], [-0.26, -0.41, 0.14], [1.54, 0.81, 2.76], [-0.43, -0.25, -1.17], [-0.86, 0.6, 1.96], [1.2, 0.93, 1.61], [-0.98, -1.14, -2.91], [-0.42, -2.2, -1.75], [-0.59, 0.74, -1.59], [-0.5, 1.66, 0.59], [-0.2, 0.75, 1.1], [-0.36, -1.26, -2.13], [1.95, 1.17, 0.83]]}

Bonds of each atom but hydrogen, with their lengths:
C2: H1 1.08, C4 1.33, C11 1.51
O3: C6 1.21
C4: C2 1.33, H9 1.09, N12 1.40
C6: O3 1.21, C11 1.50, H13 1.11
C11: C2 1.51, H5 1.09, C6 1.50, H10 1.09
N12: C4 1.40, H7 1.00, H8 1.02

Double bonds: C2=C4, O3=C6

SMILES: N/C=C/CC=O

Atoms in the order of the SMILES: N12, C4, C2, C11, C6, O3